Calculated positions (Å), molecules relaxed and distorted. Atoms in the order of the SMILES, hydrogens last

## CC(=O)[C@@H](O)[C@H](O)CCO

1.625 eV higher:
C1: at (-2.632, 0.979, 0.275)
C2: at (-1.326, 1.790, 0.371)
O3: at (-1.191, 2.943, 0.982)
C4: at (-0.127, 1.259, -0.261)
O5: at (0.970, 2.077, 0.097)
C6: at (0.126, -0.161, 0.099)
O7: at (0.334, -0.247, 1.546)
C8: at (1.428, -0.613, -0.663)
C9: at (1.601, -2.130, -0.323)
O10: at (0.556, -2.872, -0.908)
H11: at (-2.749, 0.562, -0.754)
H12: at (-3.426, 1.718, 0.566)
H13: at (-2.479, 0.203, 0.942)
H14: at (-0.319, 1.293, -1.409)
H15: at (0.601, 2.813, 0.408)
H16: at (-0.733, -0.784, -0.199)
H17: at (0.911, 0.380, 1.732)
H18: at (1.285, -0.638, -1.712)
H19: at (2.370, -0.155, -0.293)
H20: at (1.615, -2.297, 0.789)
H21: at (2.558, -2.517, -0.796)
H22: at (0.624, -3.751, -0.679)

Relaxed:
C1: at (-2.622, 1.030, 0.293)
C2: at (-1.354, 1.821, 0.380)
O3: at (-1.273, 2.870, 0.985)
C4: at (-0.113, 1.283, -0.318)
O5: at (0.992, 2.086, 0.014)
C6: at (0.177, -0.157, 0.089)
O7: at (0.313, -0.224, 1.500)
C8: at (1.409, -0.695, -0.621)
C9: at (1.639, -2.158, -0.323)
O10: at (0.550, -2.884, -0.884)
H11: at (-2.749, 0.591, -0.695)
H12: at (-3.467, 1.666, 0.540)
H13: at (-2.561, 0.215, 1.015)
H14: at (-0.304, 1.315, -1.399)
H15: at (0.615, 2.852, 0.475)
H16: at (-0.677, -0.786, -0.162)
H17: at (0.959, 0.449, 1.740)
H18: at (1.290, -0.569, -1.700)
H19: at (2.281, -0.113, -0.315)
H20: at (1.688, -2.311, 0.757)
H21: at (2.584, -2.482, -0.766)
H22: at (0.620, -3.799, -0.608)

## O=[N+]([O-])CCCBr

0.148 eV higher:
O1: at (0.567, 2.133, 1.168)
N2: at (0.575, 1.602, 0.070)
O3: at (0.193, 2.121, -0.969)
C4: at (1.078, 0.194, -0.023)
C5: at (0.000, -0.695, -0.610)
C6: at (-1.259, -0.755, 0.228)
Br7: at (-0.931, -1.597, 1.952)
H8: at (1.356, -0.094, 0.985)
H9: at (1.950, 0.235, -0.671)
H10: at (0.416, -1.696, -0.726)
H11: at (-0.263, -0.322, -1.600)
H12: at (-2.024, -1.356, -0.250)
H13: at (-1.627, 0.152, 0.431)

Relaxed:
O1: at (0.567, 2.133, 1.168)
N2: at (0.575, 1.602, 0.070)
O3: at (0.193, 2.121, -0.969)
C4: at (1.078, 0.194, -0.023)
C5: at (0.000, -0.695, -0.610)
C6: at (-1.259, -0.755, 0.228)
Br7: at (-0.931, -1.597, 1.952)
H8: at (1.356, -0.094, 0.985)
H9: at (1.950, 0.235, -0.671)
H10: at (0.416, -1.696, -0.726)
H11: at (-0.263, -0.322, -1.600)
H12: at (-2.024, -1.356, -0.250)
H13: at (-1.659, 0.230, 0.449)

## N#C/C=C\C=N\c1ccc(N)cc1

Relaxed:
N1: at (0.912, -2.584, 4.209)
C2: at (0.039, -2.935, 3.532)
C3: at (-1.038, -3.378, 2.704)
C4: at (-1.376, -2.747, 1.565)
C5: at (-0.698, -1.568, 1.061)
N6: at (-1.083, -1.053, -0.049)
C7: at (-0.401, 0.067, -0.558)
C8: at (0.949, 0.343, -0.318)
C9: at (1.547, 1.464, -0.869)
C10: at (0.814, 2.345, -1.669)
N11: at (1.401, 3.504, -2.169)
C12: at (-0.532, 2.061, -1.919)
C13: at (-1.122, 0.928, -1.385)
H14: at (-1.574, -4.252, 3.039)
H15: at (-2.195, -3.121, 0.967)
H16: at (0.113, -1.152, 1.662)
H17: at (1.548, -0.337, 0.272)
H18: at (2.595, 1.657, -0.686)
H19: at (2.401, 3.464, -2.258)
H20: at (0.967, 3.870, -3.001)
H21: at (-1.111, 2.731, -2.542)
H22: at (-2.158, 0.697, -1.591)

3.272 eV higher:
N1: at (1.174, -2.479, 4.412)
C2: at (0.039, -2.935, 3.532)
C3: at (-1.038, -3.378, 2.704)
C4: at (-1.376, -2.747, 1.565)
C5: at (-0.698, -1.568, 1.061)
N6: at (-1.083, -1.053, -0.049)
C7: at (-0.401, 0.067, -0.558)
C8: at (0.949, 0.343, -0.318)
C9: at (1.547, 1.464, -0.869)
C10: at (0.814, 2.345, -1.669)
N11: at (1.401, 3.504, -2.169)
C12: at (-0.532, 2.061, -1.919)
C13: at (-1.122, 0.928, -1.385)
H14: at (-1.574, -4.252, 3.039)
H15: at (-2.195, -3.121, 0.967)
H16: at (0.113, -1.152, 1.662)
H17: at (1.548, -0.337, 0.272)
H18: at (2.595, 1.657, -0.686)
H19: at (2.401, 3.464, -2.258)
H20: at (0.967, 3.870, -3.001)
H21: at (-1.111, 2.731, -2.542)
H22: at (-2.158, 0.697, -1.591)

## CC(=O)O[C@@H]1C=N1

Relaxed:
C1: at (-1.776, -1.000, 0.642)
C2: at (-0.822, -0.183, -0.172)
O3: at (-0.897, 0.027, -1.353)
O4: at (0.176, 0.305, 0.606)
C5: at (1.131, 1.086, -0.073)
C6: at (2.218, 0.457, -0.749)
N7: at (2.530, 0.879, 0.402)
H8: at (-2.195, -0.387, 1.437)
H9: at (-1.242, -1.825, 1.109)
H10: at (-2.565, -1.376, 0.002)
H11: at (0.791, 2.091, -0.274)
H12: at (2.654, -0.074, -1.577)

1.981 eV higher:
C1: at (-1.868, -1.034, 0.603)
C2: at (-0.802, -0.153, -0.135)
O3: at (-0.863, -0.056, -1.533)
O4: at (0.145, 0.376, 0.738)
C5: at (1.214, 1.153, -0.033)
C6: at (2.268, 0.475, -0.678)
N7: at (2.514, 0.888, 0.446)
H8: at (-2.118, -0.330, 1.369)
H9: at (-1.341, -1.917, 1.087)
H10: at (-2.534, -1.412, -0.065)
H11: at (0.854, 2.110, -0.308)
H12: at (2.554, -0.109, -1.594)